One bond to hydrogen stretched or pressed: computed positions (Å) and forces (eV/Å, ±0.009); atoms in the order of the SMILES, hydrogens last

| molecule | bond | relaxed length (Å) | length (Å) | force on H, away from its neighbour (eV/Å) | energy above the relaxed shape (eV) |
| --- | --- | --- | --- | --- | --- |
| FC(F)/C=N\C[SiH3] | C6–H10 | 1.10 | 1.43 | -4.30 | 0.96 |
| CS/C=C/N(C)CCCO | C1–H12 | 1.09 | 1.31 | -3.98 | 0.53 |

FC(F)/C=N\C[SiH3]:

atom x y z Fx Fy Fz
F1 -1.93 0.27 -2.44 0.03 0.01 -0.02
C2 -1.35 0.50 -1.23 -0.05 0.00 0.08
F3 -1.90 1.64 -0.73 -0.05 0.01 -0.09
C4 0.13 0.66 -1.43 0.01 0.03 -0.15
N5 1.01 0.67 -0.51 -0.34 0.01 0.45
C6 0.62 0.50 0.88 -3.19 0.92 0.41
Si7 0.88 -1.30 1.38 -0.26 0.04 0.02
H8 -1.62 -0.32 -0.57 0.02 0.01 -0.04
H9 0.45 0.77 -2.46 0.01 -0.03 0.02
H10 -0.72 0.90 1.17 4.07 -1.20 -0.70
H11 1.28 1.11 1.49 -0.30 0.17 0.03
H12 0.00 -2.15 0.56 0.02 0.00 0.00
H13 0.55 -1.46 2.80 0.02 0.00 0.00
H14 2.28 -1.69 1.14 0.02 0.02 -0.01

CS/C=C/N(C)CCCO:

atom x y z Fx Fy Fz
C1 3.72 2.04 -0.72 3.41 -0.47 -0.09
S2 3.08 0.70 0.32 0.13 -0.03 0.02
C3 1.36 1.07 0.33 0.06 0.07 -0.01
C4 0.51 0.32 -0.41 -0.05 -0.04 -0.06
N5 -0.84 0.47 -0.50 0.02 0.00 0.02
C6 -1.48 1.44 0.36 0.00 0.01 0.04
C7 -1.65 -0.66 -0.94 0.04 -0.04 -0.01
C8 -2.11 -1.57 0.20 -0.01 0.03 0.01
C9 -0.96 -2.14 1.00 0.01 -0.03 0.02
O10 -0.14 -2.89 0.10 0.00 0.00 -0.02
H11 3.49 3.01 -0.28 0.19 0.00 0.01
H12 5.02 1.89 -0.77 -3.95 0.48 0.15
H13 3.30 1.98 -1.72 0.18 -0.03 -0.06
H14 1.02 1.86 0.97 0.00 0.00 0.01
H15 0.91 -0.49 -1.01 0.00 0.01 0.00
H16 -1.36 1.20 1.42 0.00 0.00 -0.03
H17 -1.05 2.43 0.18 0.00 0.00 -0.01
H18 -2.54 1.48 0.12 0.00 0.00 -0.01
H19 -2.51 -0.28 -1.47 -0.02 0.01 -0.01
H20 -1.05 -1.24 -1.64 -0.01 0.01 0.01
H21 -2.77 -1.03 0.88 0.01 -0.01 -0.01
H22 -2.69 -2.39 -0.23 0.00 -0.01 0.00
H23 -0.38 -1.33 1.45 0.00 0.00 0.00
H24 -1.34 -2.78 1.80 0.00 0.02 -0.01
H25 0.69 -3.09 0.54 0.00 0.00 0.01